## Geometry of CNc1cccs1, C5H7NS, computed (gas phase, Å, at the energy minimum)

Rotational constants (GHz): 4.804, 1.761, 1.302

14
CNc1cccs1
C -1.9557 -1.0759 0.4138
N -0.5428 -1.3852 0.5140
C 0.3336 -0.3798 0.1270
C 0.0696 0.9398 -0.1246
C 1.2519 1.6770 -0.4348
C 2.3780 0.9151 -0.4225
S 2.0251 -0.7193 -0.0045
H -2.2474 -0.7347 -0.5849
H -2.5252 -1.9651 0.6685
H -2.2068 -0.2950 1.1294
H -0.3064 -2.2820 0.1220
H -0.9194 1.3677 -0.0968
H 1.2548 2.7305 -0.6684
H 3.3906 1.2070 -0.6381